Distorted molecules, calculated positions (nm) and forces (kJ/mol/nm, ±9). Atoms in the order of the SMILES, hydrogens last

**C=C[C@@H](OC/C=C/C(F)(F)F)c1ccc(C)cc1**

Energy above the relaxed shape: 98.3 kJ/mol

C1: at (-0.1914, -0.2944, -0.0129); force (1312, 2466, 1625)
C2: at (-0.1828, -0.1932, 0.0785); force (741, -2024, -2361)
C3: at (-0.0622, -0.1116, 0.1046); force (901, -909, -539)
O4: at (0.0423, -0.1579, 0.0154); force (407, 1036, 1251)
C5: at (0.1669, -0.0968, 0.0551); force (168, -2056, -1677)
C6: at (0.2695, -0.1327, -0.0516); force (-749, -1219, -302)
C7: at (0.2434, -0.2119, -0.1593); force (-546, 1346, 1212)
C8: at (0.3463, -0.2421, -0.2621); force (951, 589, 1047)
F9: at (0.4703, -0.1909, -0.2278); force (-1176, -463, -498)
F10: at (0.3622, -0.3737, -0.2741); force (66, -89, -455)
F11: at (0.3130, -0.1900, -0.3801); force (195, -268, -119)
C12: at (-0.0842, 0.0332, 0.0910); force (-1120, 1900, -1330)
C13: at (-0.1183, 0.0871, -0.0371); force (860, -1128, 1215)
C14: at (-0.1449, 0.2176, -0.0573); force (-51, 2422, 4248)
C15: at (-0.1488, 0.3113, 0.0574); force (968, -3825, -789)
C16: at (-0.1823, 0.4519, 0.0411); force (203, 1846, -1712)
C17: at (-0.1174, 0.2517, 0.1822); force (-1170, 4568, -119)
C18: at (-0.0866, 0.1224, 0.1979); force (372, -2898, 150)
H19: at (-0.1081, -0.3193, -0.0732); force (618, -227, -410)
H20: at (-0.2800, -0.3451, -0.0273); force (-1622, -921, -159)
H21: at (-0.2673, -0.1715, 0.1336); force (-1564, 586, 1183)
H22: at (-0.0307, -0.1292, 0.2063); force (244, -237, 615)
H23: at (0.2004, -0.1303, 0.1535); force (-63, -353, 47)
H24: at (0.1604, 0.0079, 0.0615); force (-347, 1513, -64)
H25: at (0.3704, -0.1020, -0.0313); force (274, 219, -101)
H26: at (0.1406, -0.2453, -0.1803); force (718, 85, 94)
H27: at (-0.1147, 0.0242, -0.1214); force (-46, -861, -776)
H28: at (-0.1669, 0.2598, -0.1475); force (-463, 654, -2414)
H29: at (-0.2910, 0.4672, 0.0473); force (294, 123, 137)
H30: at (-0.1298, 0.5147, 0.1142); force (-360, -133, -110)
H31: at (-0.1509, 0.4913, -0.0637); force (-492, -694, 1647)
H32: at (-0.1246, 0.3230, 0.2700); force (263, -1086, -844)
H33: at (-0.0710, 0.0815, 0.2962); force (214, 38, 307)

**N#Cc1ccc([C@@H]2O[C@H]2c2ccc(F)cc2)cc1**

Energy above the relaxed shape: 213.8 kJ/mol

N1: at (0.6837, 0.0987, -0.0324); force (7263, 1475, -1259)
C2: at (0.5772, 0.0755, -0.0170); force (-8711, -1622, 1900)
C3: at (0.4347, 0.0546, 0.0175); force (821, 1425, -770)
C4: at (0.3459, 0.1640, 0.0297); force (3548, 3271, -998)
C5: at (0.2157, 0.1476, 0.0502); force (-2375, -1005, 563)
C6: at (0.1662, 0.0152, 0.0597); force (-4188, 2377, 1315)
C7: at (0.0127, -0.0013, 0.0913); force (1488, 1062, -1723)
O8: at (-0.0290, -0.1326, 0.1173); force (52, -664, 2679)
C9: at (-0.0686, -0.0844, -0.0034); force (-992, 874, -1074)
C10: at (-0.2145, -0.0607, -0.0273); force (1903, 175, 2032)
C11: at (-0.2998, -0.0436, 0.0763); force (-829, 40, 1660)
C12: at (-0.4360, -0.0155, 0.0503); force (1963, -894, 7989)
C13: at (-0.4810, -0.0105, -0.0694); force (1729, 297, -4223)
F14: at (-0.6028, 0.0181, -0.0856); force (-4151, 662, -1090)
C15: at (-0.3943, -0.0184, -0.1796); force (181, -157, 2866)
C16: at (-0.2622, -0.0396, -0.1502); force (1229, -804, -5455)
C17: at (0.2459, -0.0905, 0.0498); force (-378, -1287, 115)
C18: at (0.3777, -0.0676, 0.0268); force (2493, -3794, -585)
H19: at (0.3878, 0.2723, 0.0137); force (-700, -2161, 472)
H20: at (0.1465, 0.2308, 0.0642); force (334, -188, -175)
H21: at (-0.0393, 0.0888, 0.1353); force (522, -1339, -54)
H22: at (-0.0213, -0.1342, -0.0839); force (677, -100, -934)
H23: at (-0.2604, -0.0528, 0.1796); force (-533, 54, -704)
H24: at (-0.5015, -0.0074, 0.1452); force (784, 35, -1962)
H25: at (-0.4316, -0.0021, -0.2726); force (-777, 270, -2536)
H26: at (-0.1901, -0.0549, -0.2420); force (-1308, 493, 1789)
H27: at (0.2065, -0.1905, 0.0611); force (58, -5, -53)
H28: at (0.4348, -0.1643, 0.0119); force (-105, 1514, 216)

**C=C[C@@H](S)S/C=C\CF**

Energy above the relaxed shape: 606.0 kJ/mol

C1: at (0.1763, 0.1489, -0.1913); force (-978, 6626, 2533)
C2: at (0.1118, 0.0424, -0.2064); force (1350, -5196, -1108)
C3: at (-0.0191, 0.0253, -0.1570); force (-3545, -3804, -1180)
S4: at (-0.1097, -0.0625, -0.3332); force (-74, 1086, 2499)
S5: at (-0.0653, -0.1099, -0.0255); force (1853, 2411, 45)
C6: at (0.0250, -0.0151, 0.1217); force (107, -1395, -6661)
C7: at (-0.0114, -0.0505, 0.2398); force (19015, 13353, -5357)
C8: at (-0.1086, -0.1053, 0.2678); force (-17366, -14324, 8377)
F9: at (-0.1802, -0.0561, 0.3710); force (-1288, 1781, 2094)
H10: at (0.1110, 0.2352, -0.1433); force (1896, -1229, -907)
H11: at (0.2774, 0.1613, -0.2099); force (1482, 442, -568)
H12: at (0.1787, -0.0378, -0.2532); force (-1793, 303, 751)
H13: at (-0.0818, 0.1068, -0.1268); force (230, 724, -322)
H14: at (-0.2283, -0.0651, -0.2650); force (444, -116, -552)
H15: at (0.1123, 0.0321, 0.0736); force (-354, -107, 1099)
H16: at (0.0544, 0.0081, 0.2987); force (202, -189, 1981)
H17: at (-0.0795, -0.2047, 0.3121); force (-6, -189, -264)
H18: at (-0.1818, -0.1372, 0.2031); force (-1176, -176, -2462)

**COC(=O)/C=C/[C@@H]1C[C@@H]1S**

Energy above the relaxed shape: 34.0 kJ/mol

C1: at (0.2164, 0.0048, 0.3627); force (-7, -15, 1)
O2: at (0.1597, 0.0690, 0.2482); force (-59, 4, -91)
C3: at (0.0884, -0.0131, 0.1686); force (-50, -159, -30)
O4: at (0.0739, -0.1307, 0.1910); force (-11, 36, -26)
C5: at (0.0326, 0.0608, 0.0539); force (1405, 2078, 1403)
C6: at (-0.0400, 0.0079, -0.0385); force (-1534, -5860, -219)
C7: at (-0.1019, 0.0634, -0.1533); force (-268, 1447, -911)
C8: at (-0.2362, 0.0169, -0.2043); force (-5, -67, 74)
C9: at (-0.1140, -0.0083, -0.2869); force (50, -61, 50)
S10: at (-0.0638, -0.1775, -0.3081); force (-14, -20, 5)
H11: at (0.2839, -0.0746, 0.3320); force (5, -7, 0)
H12: at (0.1379, -0.0376, 0.4248); force (2, -4, 8)
H13: at (0.2700, 0.0823, 0.4161); force (0, 9, -1)
H14: at (0.0541, 0.1666, 0.0476); force (194, 144, 262)
H15: at (-0.0587, -0.1090, -0.0248); force (368, 2327, -286)
H16: at (-0.0819, 0.1694, -0.1617); force (-150, 136, -296)
H17: at (-0.3064, 0.0915, -0.2383); force (32, 2, 26)
H18: at (-0.2796, -0.0685, -0.1542); force (22, 0, 3)
H19: at (-0.1009, 0.0544, -0.3739); force (22, 0, 36)
H20: at (0.0684, -0.1573, -0.3021); force (-3, 11, -2)